Calculated isomers (isolated molecules, 298.15 K):

**C9H13F3N4O4S2 (±0.9 kcal/mol)**

{"isomer": "CS(=O)(=O)c1cc(S(=O)(=O)NCN)cc(C(F)(F)F)c1NN", "relative_enthalpy_kcal_per_mol": 0.0}
{"isomer": "CS[C@@H]1C[C@@H](S(C)(=O)=O)[C@@](COc2nnno2)(C(F)(F)F)N1", "relative_enthalpy_kcal_per_mol": 26.5}

**C10H8N2O5 (±0.3 kcal/mol)**

{"isomer": "O=C(O)/C=N\\C(=O)Cc1ccc([N+](=O)[O-])cc1", "relative_enthalpy_kcal_per_mol": 0.0}
{"isomer": "O=C(O)/C=N/C(=O)Cc1ccc([N+](=O)[O-])cc1", "relative_enthalpy_kcal_per_mol": 0.3}

**C11H14N2O (±0.6 kcal/mol)**

{"isomer": "CC(=O)NC/N=C/c1ccc(C)cc1", "relative_enthalpy_kcal_per_mol": 0.0}
{"isomer": "C=C[C@@H](N)O/C=C\\c1ccc(N)cc1", "relative_enthalpy_kcal_per_mol": 32.0}
{"isomer": "C=C[C@@H](N/C=C/CO)c1ccncc1", "relative_enthalpy_kcal_per_mol": 42.8}
{"isomer": "C=C[C@@H](O/C=C/CN)c1ccncc1", "relative_enthalpy_kcal_per_mol": 48.3}

**C15H20N6 (±0.3 kcal/mol)**

{"isomer": "C[C@@H](N(C)c1cccnc1)N(C)[C@@H]1Cc2ncnnc2C1", "relative_enthalpy_kcal_per_mol": 0.0}
{"isomer": "C[C@@H](N(C)c1cccnc1)N(C)[C@H]1Cc2ncnnc2C1", "relative_enthalpy_kcal_per_mol": 0.2}